Reaction enthalpies from bond strengths (computed, gas phase, 298.15 K, bond dissociation enthalpies in kJ/mol, ±3 kJ/mol):

CN(C)C1CCCCC(Oc2cccnc2)C1 + Cl (hydrogen chloride) → CN(CCl)C1CCCCC(Oc2cccnc2)C1 + [H][H] (hydrogen); broken C-H in CN(C)C1CCCCC(Oc2cccnc2)C1 384.0, Cl-H in Cl (hydrogen chloride) 431.1; formed C-Cl in CN(CCl)C1CCCCC(Oc2cccnc2)C1 336.6, H-H in [H][H] (hydrogen) 435.4; ΔH 815.1 - 772.0 = 43.1 kJ/mol